Bond lengths and angles (calculated, isolated molecules, atoms numbered as in the SMILES, hydrogens last):

C#C/C=C\[C@@H](OC=C)OC(C)=O

bond     length (Å)
C1#C2    1.207
C2-C3    1.426
C3=C4    1.339
C4-C5    1.489
C5-O6    1.395
O6-C7    1.366
C7=C8    1.331
C5-O9    1.436
O9-C10   1.354
C10-C11  1.498
C10=O12  1.202
C1-H13   1.062
C3-H14   1.082
C4-H15   1.081
C5-H16   1.088
C7-H17   1.079
C8-H18   1.078
C8-H19   1.079
C11-H20  1.087
C11-H21  1.088
C11-H22  1.084

angle        value (degrees)
C1-C2-C3     179.2
C2-C3-C4     124.2
C3-C4-C5     123.6
C4-C5-O6     107.3
C4-C5-O9     108.1
O6-C5-O9     107.6
C5-O6-C7     117.3
O6-C7-C8     128.2
C5-O9-C10    117.8
O9-C10-C11   110.2
O9-C10-O12   124.1
C11-C10-O12  125.6

C#C/C=C/[C@@H](OC=C)[S@](C)=O

bond     length (Å)
C1#C2    1.208
C2-C3    1.424
C3=C4    1.339
C4-C5    1.487
C5-O6    1.394
O6-C7    1.376
C7=C8    1.327
C5-S9    1.863
S9-C10   1.792
S9=O11   1.483
C1-H12   1.062
C3-H13   1.082
C4-H14   1.082
C5-H15   1.096
C7-H16   1.081
C8-H17   1.079
C8-H18   1.077
C10-H19  1.088
C10-H20  1.087
C10-H21  1.087

angle       value (degrees)
C1-C2-C3    178.7
C2-C3-C4    122.7
C3-C4-C5    123.5
C4-C5-O6    111.0
C4-C5-S9    108.8
O6-C5-S9    112.7
C5-O6-C7    116.3
O6-C7-C8    120.4
C5-S9-C10   96.3
C5-S9-O11   106.1
C10-S9-O11  106.9

C#C/C=C\[C@@H](OC=C)[S@@](C)=O

bond     length (Å)
C1#C2    1.208
C2-C3    1.424
C3=C4    1.341
C4-C5    1.482
C5-O6    1.411
O6-C7    1.366
C7=C8    1.331
C5-S9    1.855
S9-C10   1.796
S9=O11   1.478
C1-H12   1.062
C3-H13   1.082
C4-H14   1.082
C5-H15   1.093
C7-H16   1.080
C8-H17   1.078
C8-H18   1.079
C10-H19  1.088
C10-H20  1.087
C10-H21  1.088

angle       value (degrees)
C1-C2-C3    178.3
C2-C3-C4    123.8
C3-C4-C5    123.6
C4-C5-O6    113.4
C4-C5-S9    112.6
O6-C5-S9    104.3
C5-O6-C7    116.2
O6-C7-C8    127.5
C5-S9-C10   97.2
C5-S9-O11   106.4
C10-S9-O11  106.9

C#C/C=C\[C@@H](OC=C)[S@](C)=O

bond     length (Å)
C1#C2    1.208
C2-C3    1.425
C3=C4    1.341
C4-C5    1.486
C5-O6    1.399
O6-C7    1.375
C7=C8    1.327
C5-S9    1.863
S9-C10   1.795
S9=O11   1.483
C1-H12   1.062
C3-H13   1.081
C4-H14   1.081
C5-H15   1.094
C7-H16   1.080
C8-H17   1.077
C8-H18   1.079
C10-H19  1.087
C10-H20  1.087
C10-H21  1.089

angle       value (degrees)
C1-C2-C3    179.7
C2-C3-C4    123.1
C3-C4-C5    123.6
C4-C5-O6    109.0
C4-C5-S9    109.4
O6-C5-S9    112.2
C5-O6-C7    116.2
O6-C7-C8    120.4
C5-S9-C10   96.1
C5-S9-O11   106.1
C10-S9-O11  106.3

C#C/C=C\[C@@H](OC=C)c1ccc(Cl)cc1

bond      length (Å)
C1#C2     1.208
C2-C3     1.426
C3=C4     1.339
C4-C5     1.502
C5-O6     1.421
O6-C7     1.359
C7=C8     1.333
C5-C9     1.511
C9:C10    1.394
C10:C11   1.387
C11:C12   1.390
C12-Cl13  1.732
C12:C14   1.386
C14:C15   1.392
C15:C9    1.391
C1-H16    1.062
C3-H17    1.082
C4-H18    1.083
C5-H19    1.093
C7-H20    1.080
C8-H21    1.078
C8-H22    1.078
C10-H23   1.083
C11-H24   1.080
C14-H25   1.080
C15-H26   1.079

angle         value (degrees)
C1-C2-C3      179.3
C2-C3-C4      123.6
C3-C4-C5      124.9
C4-C5-O6      110.4
C4-C5-C9      109.8
O6-C5-C9      108.0
C5-O6-C7      116.8
O6-C7-C8      128.3
C5-C9-C10     118.6
C5-C9-C15     122.0
C10-C9-C15    119.4
C9-C10-C11    120.7
C10-C11-C12   119.0
C11-C12-Cl13  119.4

C#C/C=C\[C@@H](OC=C)c1ccc(OC)cc1

bond     length (Å)
C1#C2    1.208
C2-C3    1.426
C3=C4    1.339
C4-C5    1.501
C5-O6    1.422
O6-C7    1.358
C7=C8    1.333
C5-C9    1.510
C9:C10   1.386
C10:C11  1.397
C11:C12  1.390
C12-O13  1.360
O13-C14  1.413
C12:C15  1.397
C15:C16  1.381
C16:C9   1.398
C1-H17   1.062
C3-H18   1.082
C4-H19   1.083
C5-H20   1.093
C7-H21   1.080
C8-H22   1.078
C8-H23   1.078
C10-H24  1.079
C11-H25  1.079
C14-H26  1.091
C14-H27  1.085
C14-H28  1.091
C15-H29  1.080
C16-H30  1.083

angle        value (degrees)
C1-C2-C3     179.3
C2-C3-C4     123.6
C3-C4-C5     125.0
C4-C5-O6     110.2
C4-C5-C9     109.9
O6-C5-C9     108.1
C5-O6-C7     116.9
O6-C7-C8     128.5
C5-C9-C10    122.4
C5-C9-C16    118.8
C10-C9-C16   118.9
C9-C10-C11   120.9
C10-C11-C12  119.7
C11-C12-O13  124.5